Geometry (computed, isolated molecules, Å, at the energy minimum)

24
C9H14O
H 1.237 1.848 -1.023
H -0.758 0.327 3.147
C 0.975 -0.585 2.182
H -0.722 1.389 1.320
H 0.992 -1.679 4.656
C -0.747 0.910 -0.821
C -0.083 0.998 0.542
C 0.269 1.973 -0.558
H -1.028 -1.103 -1.496
C -0.438 -0.215 -1.755
H 0.552 -1.114 -4.002
H -1.106 -1.714 -3.779
H -1.781 1.227 -0.847
H -0.505 -0.794 5.281
H -0.773 -0.447 -4.981
H 1.672 -0.264 0.250
C 0.062 -0.364 3.291
O -0.749 0.200 -3.068
H -0.062 2.995 -0.457
C 0.188 -0.978 4.474
C 0.912 0.002 0.974
H 1.778 -1.290 2.364
H 0.620 -0.495 -1.695
C -0.504 -0.827 -4.000

Structure: C=C/C=C\[C@H]1C[C@H]1COC

24
C9H14O
C -0.509 -0.383 2.363
H 0.769 -2.902 -1.304
C 0.699 2.289 -0.627
H 1.058 -2.104 0.901
H -1.278 -0.602 -1.734
H -0.375 2.390 -0.819
C 0.193 -2.037 -0.996
H -0.154 -1.228 2.934
C 0.242 1.990 1.664
O 1.012 2.667 0.696
H -0.829 2.155 1.480
H -1.451 -1.519 -3.974
H 0.998 1.261 -0.842
H -1.092 0.050 0.286
H 1.241 2.963 -1.284
H -1.418 0.070 2.732
H 1.546 0.241 1.856
H -0.215 -2.826 -3.549
C -0.792 -1.963 -3.243
C 0.507 0.512 1.724
C -0.316 -0.426 0.867
C -0.687 -1.469 -2.003
C 0.353 -1.586 0.260
H 0.498 2.457 2.615

Structure: C=C/C=C\[C@H]1C[C@@H]1COC

23
C9H12O2
H 1.749 -1.814 1.030
C -1.928 3.009 -2.647
C 1.355 -0.077 -1.115
C -1.629 1.877 -1.711
H -1.996 2.632 -3.665
H -0.520 0.053 1.882
C -0.104 0.194 -1.212
H -1.116 3.733 -2.617
H -0.276 -1.852 3.386
H -0.808 -0.624 -1.225
C 0.610 0.492 0.070
O -0.463 1.276 -2.045
H 1.671 -1.108 -1.088
C 0.298 -0.312 1.269
O -2.312 1.527 -0.786
C 0.921 -1.443 1.626
C 1.184 -3.343 3.169
H 2.016 -3.732 2.598
H 2.007 0.597 -1.648
H 0.882 -3.891 4.048
H 0.761 1.551 0.241
C 0.556 -2.221 2.797
H -2.861 3.479 -2.358

Structure: C=C/C=C/[C@H]1C[C@@H]1OC(C)=O

23
C9H12O2
C 1.270 1.594 1.164
H 0.383 -0.215 -2.992
H 0.009 2.722 -0.188
H -0.445 -2.369 0.997
H -2.761 -1.671 1.790
O 1.436 -1.425 -0.472
H -3.011 -0.835 0.184
C 0.658 -1.239 -2.742
C 2.267 2.486 1.211
C 0.529 -1.413 -1.261
O -0.771 -1.547 -0.901
C -1.012 0.995 0.391
C -1.129 -0.249 1.188
C 0.049 1.817 0.409
H 3.172 2.290 1.766
H -0.732 -0.214 2.192
H -1.852 1.249 -0.244
H -0.020 -1.907 -3.268
H 1.375 0.649 1.680
C -0.976 -1.577 0.493
H 1.685 -1.418 -3.039
C -2.321 -1.153 0.952
H 2.196 3.431 0.688

Structure: C=C/C=C\[C@H]1C[C@H]1OC(C)=O

28
C14H13N
H -0.624 0.739 -1.880
H 2.647 1.538 0.753
C 0.426 0.645 -1.637
N 4.200 -1.539 -3.708
H 4.162 0.271 -0.738
H -2.035 1.810 1.285
H -0.258 -0.732 1.115
H -3.606 -4.055 1.085
C -1.091 1.289 1.210
C -1.189 -0.176 1.162
H -0.321 2.956 0.000
H -4.536 -2.460 1.171
H 0.887 -0.523 -3.380
C -0.012 2.003 0.411
C -2.433 -2.299 1.119
C 3.493 -0.941 -3.012
C -2.348 -0.851 1.168
C 2.618 -0.202 -2.150
H 0.823 1.256 2.317
C 0.911 1.230 -0.464
H -3.285 -0.303 1.212
C 0.089 1.932 1.901
C 1.266 -0.066 -2.478
C 2.261 1.087 -0.150
H -0.083 2.830 2.475
H -1.494 -2.840 1.072
C 3.116 0.378 -0.983
C -3.587 -2.977 1.125

Structure: C=C/C=C/[C@H]1C[C@H]1c1ccc(C#N)cc1

28
C14H13N
C 2.431 -2.474 0.824
C -1.476 -0.954 -0.050
H -1.775 5.384 0.751
H -2.509 0.990 -0.179
C -0.458 1.277 -0.860
H -0.068 -2.837 -1.430
C 3.742 -2.976 1.121
C -0.297 2.585 -0.595
N 4.800 -3.381 1.360
H -0.101 5.216 -0.013
C -0.115 -1.487 0.235
H 0.366 0.751 -1.330
H -2.978 -0.939 -1.689
H 0.149 -0.249 1.966
H 0.642 3.047 -0.875
H -1.244 -0.912 -2.249
C -1.651 0.467 -0.570
C 0.592 -1.015 1.344
C -1.269 3.458 0.041
C 1.855 -1.500 1.643
H -2.219 3.035 0.342
C 1.737 -2.956 -0.285
C -1.038 4.757 0.273
H -2.231 -1.262 0.662
H 2.401 -1.129 2.497
C -1.948 -0.726 -1.450
C 0.471 -2.461 -0.572
H 2.188 -3.711 -0.912

Structure: C=C/C=C\[C@H]1C[C@H]1c1ccc(C#N)cc1